Hydrogenation of the C=O bond with [H][H] by substituent (calculated, isolated molecules, 298.15 K, ±0.6 kcal/mol)

substituent: molecule | product | reaction enthalpy (kcal/mol)
- isopropyl: CC(C)C(O)C(=O)CP(C)C | CC(C)C(O)C(O)CP(C)C | -12.2
- chloromethyl: CP(C)CC(=O)C(O)CCl | CP(C)CC(O)C(O)CCl | -14.5
- silyl: CP(C)CC(=O)C(O)[SiH3] | CP(C)CC(O)C(O)[SiH3] | -11.1
- propargyl: C#CCC(O)C(=O)CP(C)C | C#CCC(O)C(O)CP(C)C | -14.5
- H: CP(C)CC(=O)CO | CP(C)CC(O)CO | -13.1
- carboxy: CP(C)CC(=O)C(O)C(=O)O | CP(C)CC(O)C(O)C(=O)O | -14.8
- acetamido: CC(=O)NC(O)C(=O)CP(C)C | CC(=O)NC(O)C(O)CP(C)C | -15.5